**Enthalpies of isomers of C16H17P (computed, gas phase, 298.15 K, machine-learned potential, ±0.7 kcal/mol)**

| isomer | enthalpy above the lowest of these (kcal/mol) |
| --- | --- |
| CP(C)c1cccc(/C=C/c2ccccc2)c1 | 0.9 |
| CP(C)/C=C/c1cccc(-c2ccccc2)c1 | 0.0 |